Electron affinities of radicals, computed (gas phase, 298.15 K, machine-learned potential, ±1.9 kJ/mol):

{"radical": "O=C[C]1CCC(Cl)C1", "anion": "O=C[C-]1CCC(Cl)C1", "electron_affinity_kj_per_mol": 177.6}